Computed forces (±0.009 eV/Å), one bond to hydrogen stretched or pressed. Atoms in the order of the SMILES, hydrogens last

molecule,bond,relaxed length (Å),length (Å),"force on H, away from its neighbour (eV/Å)",energy above the relaxed shape (eV)
CO/C=C/OCC(C)C,C3–H13,1.07,0.95,6.86,0.39
CC(C)(C)/C(=C\[C@H]1CO1)C1CC1,C8–H25,1.09,0.95,6.55,0.37
CC(=O)N[C@H](F)CC(F)(F)F,C7–H18,1.09,1.19,-2.68,0.16
CC(C)(C)C=C=CCCCO,C7–H22,1.09,1.20,-2.69,0.16
CP(C)/C=C/C(=O)OCc1ccco1,C4–H21,1.09,0.96,6.51,0.37
C=CCC=O,C2–H8,1.09,1.41,-4.66,1.02
C=C[C@H]1C[C@H]1c1ccc(OC)cc1,C12–H26,1.09,1.00,3.95,0.16